## Conformers, calculated (gas phase, atoms numbered as in the SMILES, hydrogens last, ±0.1 kcal/mol)

### OC[C@H]1C[C@H]2OCC[C@@]2(Cl)N1

| conformer | shape | ΔE (kcal/mol) |
| --- | --- | --- |
| 1 | H12-O1-C2-C3 -44°; O1-C2-C3-C4 -57° | 0.00 |
| 2 | H12-O1-C2-C3 -41°; O1-C2-C3-C4 -57° | 0.51 |
| 3 | H12-O1-C2-C3 175°; O1-C2-C3-C4 -178° | 0.68 |
| 4 | H12-O1-C2-C3 84°; O1-C2-C3-C4 -175° | 1.35 |
| 5 | H12-O1-C2-C3 62°; O1-C2-C3-C4 -171° | 1.39 |

### OC[C@H]1CC[C@H](C(F)F)[C@H]2CNCN[C@H]12

| conformer | shape | ΔE (kcal/mol) |
| --- | --- | --- |
| 1 | H16-O1-C2-C3 -74°; O1-C2-C3-C4 -79°; C5-C6-C7-F8 -63°; C2 on C3 equatorial; C7 on C6 equatorial; C11 on C10 equatorial; N14 on C15 equatorial; C6 on C10 equatorial; C3 on C15 equatorial | 0.00 |
| 2 | H16-O1-C2-C3 -165°; O1-C2-C3-C4 -60°; C5-C6-C7-F8 164°; C2 on C3 equatorial; C7 on C6 equatorial; C11 on C10 equatorial; N14 on C15 equatorial; C6 on C10 equatorial; C3 on C15 equatorial | 1.68 |
| 3 | H16-O1-C2-C3 173°; O1-C2-C3-C4 57°; C5-C6-C7-F8 164°; C2 on C3 equatorial; C7 on C6 equatorial; C11 on C10 equatorial; N14 on C15 equatorial; C6 on C10 equatorial; C3 on C15 equatorial | 1.71 |
| 4 | H16-O1-C2-C3 68°; O1-C2-C3-C4 -71°; C5-C6-C7-F8 163°; C2 on C3 equatorial; C7 on C6 equatorial; C11 on C10 equatorial; N14 on C15 equatorial; C6 on C10 equatorial; C3 on C15 equatorial | 2.15 |
| 5 | H16-O1-C2-C3 -176°; O1-C2-C3-C4 169°; C5-C6-C7-F8 -78°; C2 on C3 equatorial; C7 on C6 equatorial; C11 on C10 equatorial; N14 on C15 equatorial; C6 on C10 equatorial; C3 on C15 equatorial; hydrogen bond N14-H···O1 2.07 Å | 2.25 |

### OC[C@H]1CC[C@H](C(F)F)[C@@H]2CNCN[C@@H]12

| conformer | shape | ΔE (kcal/mol) |
| --- | --- | --- |
| 1 | H16-O1-C2-C3 -48°; O1-C2-C3-C4 171°; C5-C6-C7-F8 44°; C2 on C3 axial; C7 on C6 axial; C11 on C10 equatorial; N14 on C15 equatorial; C6 on C10 equatorial; C3 on C15 equatorial; hydrogen bond N14-H···O1 2.13 Å | 0.00 |
| 2 | H16-O1-C2-C3 176°; O1-C2-C3-C4 -71°; C5-C6-C7-F8 -66°; C2 on C3 axial; C7 on C6 axial; C11 on C10 equatorial; N14 on C15 equatorial; C6 on C10 equatorial; C3 on C15 equatorial | 0.45 |
| 3 | H16-O1-C2-C3 172°; O1-C2-C3-C4 57°; C5-C6-C7-F8 163°; C2 on C3 axial; C7 on C6 axial; C11 on C10 equatorial; N14 on C15 equatorial; C6 on C10 equatorial; C3 on C15 equatorial | 0.73 |
| 4 | H16-O1-C2-C3 162°; O1-C2-C3-C4 144°; C5-C6-C7-F8 47°; C2 on C3 axial; C7 on C6 axial; C11 on C10 equatorial; N14 on C15 equatorial; C6 on C10 equatorial; C3 on C15 equatorial | 1.31 |
| 5 | H16-O1-C2-C3 -173°; O1-C2-C3-C4 -60°; C5-C6-C7-F8 -62°; C2 on C3 axial; C7 on C6 axial; C11 on C10 equatorial; N14 on C15 equatorial; C6 on C10 equatorial; C3 on C15 equatorial | 1.42 |

### OC[C@H]1CC[C@H]([C@H](O)F)CCN1

| conformer | shape | ΔE (kcal/mol) |
| --- | --- | --- |
| 1 | H13-O1-C2-C3 -71°; O1-C2-C3-C4 178°; C5-C6-C7-O8 -72°; C6-C7-O8-H23 175° | 0.00 |
| 2 | H13-O1-C2-C3 171°; O1-C2-C3-C4 177°; C5-C6-C7-O8 52°; C6-C7-O8-H23 174° | 0.04 |
| 3 | H13-O1-C2-C3 -66°; O1-C2-C3-C4 -177°; C5-C6-C7-O8 175°; C6-C7-O8-H23 175° | 0.08 |
| 4 | H13-O1-C2-C3 174°; O1-C2-C3-C4 -179°; C5-C6-C7-O8 176°; C6-C7-O8-H23 175°; hydrogen bond N12-H···O1 2.25 Å | 0.20 |
| 5 | H13-O1-C2-C3 -42°; O1-C2-C3-C4 -68°; C5-C6-C7-O8 -80°; C6-C7-O8-H23 178°; hydrogen bond O1-H···N12 2.23 Å | 1.10 |

### OC[C@H]1CC[C@@H]([C@H](O)F)CCN1

| conformer | shape | ΔE (kcal/mol) |
| --- | --- | --- |
| 1 | H13-O1-C2-C3 170°; O1-C2-C3-C4 -179°; C5-C6-C7-O8 67°; C6-C7-O8-H23 -14°; hydrogen bond O8-H···N12 1.88 Å | 0.00 |
| 2 | H13-O1-C2-C3 43°; O1-C2-C3-C4 177°; C5-C6-C7-O8 -63°; C6-C7-O8-H23 175°; hydrogen bond O1-H···N12 2.21 Å | 0.21 |
| 3 | H13-O1-C2-C3 35°; O1-C2-C3-C4 178°; C5-C6-C7-O8 56°; C6-C7-O8-H23 175°; hydrogen bond O1-H···N12 2.17 Å | 1.22 |
| 4 | H13-O1-C2-C3 -66°; O1-C2-C3-C4 177°; C5-C6-C7-O8 -178°; C6-C7-O8-H23 174° | 1.35 |
| 5 | H13-O1-C2-C3 -55°; O1-C2-C3-C4 -56°; C5-C6-C7-O8 67°; C6-C7-O8-H23 -15°; hydrogen bond O8-H···N12 1.93 Å | 2.19 |

### OC[C@H]1CC[C@@H]([C@@H](O)F)CCN1

| conformer | shape | ΔE (kcal/mol) |
| --- | --- | --- |
| 1 | H13-O1-C2-C3 43°; O1-C2-C3-C4 177°; C5-C6-C7-O8 67°; C6-C7-O8-H23 -173°; hydrogen bond O1-H···N12 2.21 Å | 0.00 |
| 2 | H13-O1-C2-C3 43°; O1-C2-C3-C4 177°; C5-C6-C7-O8 -61°; C6-C7-O8-H23 -174°; hydrogen bond O1-H···N12 2.21 Å | 0.08 |
| 3 | H13-O1-C2-C3 37°; O1-C2-C3-C4 -177°; C5-C6-C7-O8 -53°; C6-C7-O8-H23 -174°; hydrogen bond O1-H···N12 2.14 Å | 0.68 |
| 4 | H13-O1-C2-C3 -43°; O1-C2-C3-C4 -67°; C5-C6-C7-O8 -177°; C6-C7-O8-H23 -175°; hydrogen bond O1-H···N12 2.24 Å | 1.10 |
| 5 | H13-O1-C2-C3 76°; O1-C2-C3-C4 -173°; C5-C6-C7-O8 -176°; C6-C7-O8-H23 -175° | 1.48 |